## Vibrations, computed (isolated molecules, harmonic)

### CS(=O)(=O)[C@@H]1CCCNC[C@@H]1CCc1nncc2c1CCCCC2, C18H29N3O2S

Harmonic vibrations (cm^-1): 14, 17, 35, 61, 68, 73, 95, 100, 126, 153, 172, 185, 200, 215, 225, 234, 246, 272, 291, 303, 324, 333, 339, 369, 390, 397, 411, 430, 448, 457, 488, 493, 502, 519, 545, 579, 595, 623, 636, 691, 748, 756, 770, 783, 801, 814, 819, 823, 844, 867, 879, 899, 916, 919, 933, 949, 959, 968, 976, 981, 986, 1015, 1022, 1046, 1055, 1061, 1087, 1090, 1099, 1116, 1120, 1124, 1158, 1164, 1167, 1187, 1193, 1210, 1216, 1228, 1240, 1246, 1253, 1276, 1288, 1290, 1297, 1298, 1310, 1320, 1336, 1347, 1350, 1351, 1357, 1367, 1373, 1377, 1381, 1382, 1393, 1397, 1397, 1403, 1406, 1421, 1431, 1462, 1463, 1470, 1478, 1484, 1486, 1488, 1489, 1493, 1497, 1499, 1500, 1504, 1510, 1514, 1601, 1614, 2951, 2957, 3015, 3022, 3022, 3026, 3028, 3031, 3032, 3043, 3048, 3051, 3057, 3062, 3068, 3075, 3077, 3079, 3082, 3082, 3088, 3092, 3101, 3117, 3125, 3166, 3169, 3175, 3565
Zero-point energy: 12.624 eV
Entropy at 298.15 K (vibrations below 60 cm^-1 counted as 60): 657.9 J/(mol K)
Rotational constants (GHz): 0.367, 0.124, 0.103

### CS(=O)(=O)[C@@H]1CCCNC[C@H]1CCc1nncc2c1CCCCC2, C18H29N3O2S

Harmonic vibrations (cm^-1): 17, 23, 33, 40, 56, 84, 102, 107, 140, 165, 187, 202, 218, 228, 238, 247, 250, 265, 303, 313, 335, 340, 349, 364, 376, 391, 394, 433, 451, 460, 487, 498, 505, 516, 528, 574, 593, 610, 635, 667, 707, 720, 773, 791, 799, 803, 814, 834, 846, 874, 882, 899, 903, 918, 931, 951, 964, 968, 977, 983, 985, 993, 1019, 1053, 1062, 1076, 1089, 1093, 1099, 1111, 1118, 1121, 1165, 1167, 1172, 1190, 1204, 1207, 1210, 1213, 1240, 1244, 1253, 1259, 1285, 1290, 1292, 1297, 1310, 1321, 1326, 1343, 1349, 1354, 1357, 1373, 1376, 1381, 1382, 1387, 1390, 1397, 1400, 1406, 1408, 1426, 1439, 1460, 1465, 1470, 1480, 1485, 1488, 1489, 1490, 1494, 1495, 1499, 1501, 1507, 1508, 1514, 1601, 1614, 2913, 2934, 3015, 3016, 3018, 3022, 3023, 3028, 3032, 3042, 3047, 3051, 3054, 3062, 3067, 3071, 3072, 3077, 3080, 3083, 3094, 3108, 3117, 3121, 3124, 3164, 3171, 3181, 3566
Zero-point energy: 12.622 eV
Entropy at 298.15 K (vibrations below 60 cm^-1 counted as 60): 650.3 J/(mol K)
Rotational constants (GHz): 0.352, 0.162, 0.137

### C#C[C@@H]1COC(=O)[C@H]1S, C6H6O2S

Harmonic vibrations (cm^-1): 67, 109, 161, 199, 224, 234, 316, 417, 458, 505, 572, 628, 665, 667, 705, 829, 853, 951, 976, 1039, 1074, 1084, 1132, 1174, 1213, 1256, 1267, 1320, 1363, 1409, 1529, 1852, 2184, 2685, 3046, 3062, 3075, 3155, 3462
Zero-point energy: 2.909 eV
Entropy at 298.15 K (vibrations below 60 cm^-1 counted as 60): 388.7 J/(mol K)
Rotational constants (GHz): 1.909, 1.260, 0.794

### C1C[C@@H]2C[C@@H]3CCOCC[C@@H]3S[C@@H]2CN1, C12H21NOS

Harmonic vibrations (cm^-1): 44, 91, 109, 144, 181, 213, 246, 257, 276, 292, 310, 353, 368, 381, 416, 468, 474, 511, 530, 556, 583, 623, 730, 750, 784, 788, 816, 844, 877, 892, 916, 948, 963, 969, 982, 999, 1021, 1041, 1054, 1078, 1080, 1092, 1105, 1122, 1141, 1170, 1176, 1180, 1197, 1220, 1230, 1233, 1250, 1274, 1280, 1290, 1312, 1320, 1329, 1345, 1353, 1355, 1364, 1372, 1381, 1387, 1395, 1396, 1399, 1406, 1407, 1426, 1469, 1476, 1481, 1484, 1490, 1497, 1499, 1501, 1508, 2972, 2983, 2988, 3009, 3018, 3018, 3022, 3023, 3027, 3030, 3033, 3041, 3065, 3069, 3075, 3084, 3089, 3091, 3099, 3101, 3503
Zero-point energy: 8.841 eV
Entropy at 298.15 K (vibrations below 60 cm^-1 counted as 60): 472.0 J/(mol K)
Rotational constants (GHz): 1.340, 0.312, 0.281

### C1C[C@@H]2C[C@@H]3CCOCC[C@@H]3S[C@H]2CN1, C12H21NOS

Harmonic vibrations (cm^-1): 47, 81, 116, 148, 206, 217, 249, 260, 282, 320, 337, 359, 364, 382, 393, 423, 462, 483, 510, 545, 572, 586, 761, 769, 779, 802, 844, 868, 878, 903, 932, 936, 964, 971, 991, 1006, 1033, 1040, 1072, 1078, 1090, 1095, 1113, 1133, 1147, 1172, 1173, 1184, 1194, 1203, 1226, 1230, 1247, 1267, 1273, 1293, 1307, 1313, 1321, 1328, 1338, 1350, 1353, 1372, 1379, 1388, 1391, 1396, 1402, 1406, 1423, 1427, 1476, 1478, 1481, 1486, 1494, 1501, 1504, 1510, 1513, 2936, 2940, 2974, 2995, 2997, 3004, 3023, 3028, 3028, 3034, 3035, 3043, 3051, 3075, 3078, 3085, 3087, 3091, 3093, 3098, 3538
Zero-point energy: 8.839 eV
Entropy at 298.15 K (vibrations below 60 cm^-1 counted as 60): 471.4 J/(mol K)
Rotational constants (GHz): 1.199, 0.319, 0.282

### CO[C@@H]1C[C@@H]([C@@H](F)CO)CC[C@@H]1C(=O)N(C)[C@H]1C[C@@H](F)CS1, C15H25F2NO3S

Harmonic vibrations (cm^-1): 18, 22, 35, 42, 50, 65, 78, 94, 116, 125, 127, 140, 157, 163, 181, 210, 213, 235, 270, 282, 300, 308, 322, 338, 359, 368, 378, 392, 440, 448, 462, 477, 497, 529, 549, 556, 634, 655, 710, 726, 743, 778, 796, 843, 857, 870, 889, 898, 914, 933, 964, 979, 1009, 1013, 1023, 1050, 1063, 1074, 1080, 1086, 1105, 1115, 1124, 1129, 1139, 1142, 1148, 1150, 1165, 1184, 1210, 1215, 1233, 1237, 1240, 1250, 1254, 1272, 1284, 1298, 1307, 1313, 1321, 1338, 1346, 1355, 1369, 1376, 1380, 1391, 1395, 1398, 1404, 1417, 1424, 1445, 1447, 1469, 1482, 1484, 1485, 1491, 1494, 1499, 1501, 1505, 1511, 1526, 1535, 1711, 3004, 3015, 3025, 3032, 3037, 3038, 3042, 3047, 3060, 3062, 3065, 3066, 3083, 3085, 3085, 3090, 3105, 3110, 3115, 3125, 3135, 3141, 3153, 3174, 3834
Zero-point energy: 10.890 eV
Entropy at 298.15 K (vibrations below 60 cm^-1 counted as 60): 675.0 J/(mol K)
Rotational constants (GHz): 0.757, 0.093, 0.091